Deprotonation enthalpies (computed, isolated molecules, 298.15 K, machine-learned potential, ±0.5 kcal/mol):

**Cc1ccncc1S(C)(=O)=O**

ion formed: atom | deprotonation enthalpy (kcal/mol)
[CH2-]S(=O)(=O)c1cnccc1C: C | 357.7

**C=CC1CC(C(=O)OC)CCC1=O**

C=C[C-]1CC(C(=O)OC)CCC1=O: C | 347.3
C=CC1C[C-](C(=O)OC)CCC1=O: C | 361.1
C=CC1CC(C(=O)OC)C[CH-]C1=O: C | 364.6

**NNCc1ccsc1**

N[N-]Cc1ccsc1: N | 385.5
[NH-]NCc1ccsc1: N | 390.2

**OCCC#Cc1c[nH]c(O)n1**

[O-]c1nc(C#CCCO)c[nH]1: O | 337.2
OCCC#Cc1c[n-]c(O)n1: N | 337.5
[O-]CCC#Cc1c[nH]c(O)n1: O | 372.5

**CP(C)c1cc(-c2ccco2)[nH]n1**

CP(C)c1cc(-c2ccco2)[n-]n1: N | 341.0

**O=CC1CCCC1F**

O=C[C-]1CCCC1F: C | 352.7

**CC(C)(C)c1ccc2cc(O)oc2c1**

CC(C)(C)c1ccc2cc([O-])oc2c1: O | 328.2

**O=[N+]([O-])c1ccc(C2=NNCC2)cc1**

O=[N+]([O-])c1ccc(C2=N[N-]CC2)cc1: N | 340.5